# Acidities of C=CCC(C)CS(C)(=O)=O (computed, isolated molecules, 298.15 K, ±0.5 kcal/mol)

| ion formed | atom | deprotonation enthalpy (kcal/mol) |
| --- | --- | --- |
| C=CCC(C)CS([CH2-])(=O)=O | C | 366.0 |
| C=CCC(C)[CH-]S(C)(=O)=O | C | 367.1 |